Computed positions (Å), relaxed molecules. Atoms in the order of the SMILES, hydrogens last

## C#CC/C(C)=C\c1ccc(C)cc1

Angles: C1–C2–C3 179°, C2–C3–C4 112°, C3–C4–C5 115°, C3–C4–C6 124°, C5–C4–C6 121°, C4–C6–C7 127°, C6–C7–C8 123°, C6–C7–C13 119°, C8–C7–C13 118°, C7–C8–C9 121°, C8–C9–C10 122°, C9–C10–C11 122°, C9–C10–C12 118°, C11–C10–C12 120°, C10–C12–C13 121°, C7–C13–C12 121°

Positions:
C1 0.80 0.86 -3.94
C2 -0.03 0.44 -3.18
C3 -1.05 -0.04 -2.24
C4 -1.55 1.05 -1.33
C5 -2.49 2.03 -1.97
C6 -1.22 1.15 -0.04
C7 -0.28 0.30 0.71
C8 0.95 -0.12 0.19
C9 1.80 -0.92 0.94
C10 1.48 -1.31 2.24
C11 2.41 -2.15 3.06
C12 0.26 -0.88 2.77
C13 -0.60 -0.08 2.02
H14 1.54 1.23 -4.61
H15 -0.64 -0.87 -1.66
H16 -1.89 -0.43 -2.82
H17 -2.00 2.52 -2.82
H18 -2.81 2.79 -1.27
H19 -3.37 1.52 -2.37
H20 -1.70 1.93 0.54
H21 1.24 0.20 -0.80
H22 2.75 -1.23 0.52
H23 2.92 -1.54 3.81
H24 3.17 -2.61 2.44
H25 1.88 -2.93 3.59
H26 -0.02 -1.16 3.77
H27 -1.54 0.25 2.45

## COC[C@@H](F)CS

Angles: C1–O2–C3 112°, O2–C3–C4 110°, C3–C4–F5 109°, C3–C4–C6 114°, F5–C4–C6 107°, C4–C6–S7 113°

Positions:
C1 -1.17 0.94 1.79
O2 -0.85 0.34 0.56
C3 0.32 -0.44 0.65
C4 0.56 -1.15 -0.66
F5 -0.31 -2.25 -0.74
C6 0.31 -0.30 -1.89
S7 1.39 1.14 -1.97
H8 -0.35 1.58 2.14
H9 -2.06 1.54 1.64
H10 -1.37 0.18 2.56
H11 1.19 0.19 0.88
H12 0.22 -1.19 1.44
H13 1.57 -1.55 -0.66
H14 -0.73 0.01 -1.91
H15 0.52 -0.89 -2.78
H16 0.75 1.85 -1.03

## NC[C@@H]1O[C@@H]1N

Angles: N1–C2–C3 114°, C2–C3–O4 116°, C2–C3–C5 124°, O4–C3–C5 60°, C3–O4–C5 61°, C3–C5–O4 59°, C3–C5–N6 124°, O4–C5–N6 120°

Positions:
N1 -1.20 -1.10 1.62
C2 -0.28 -0.08 1.15
C3 -0.57 0.40 -0.25
O4 -0.36 -0.56 -1.30
C5 0.45 0.64 -1.26
N6 1.83 0.55 -1.01
H7 -2.14 -0.73 1.66
H8 -1.23 -1.86 0.95
H9 -0.31 0.77 1.83
H10 0.73 -0.49 1.20
H11 -1.51 0.94 -0.34
H12 0.22 1.32 -2.07
H13 2.34 0.35 -1.86
H14 2.05 -0.16 -0.33

## [SiH3]CCCOc1ccccc1

Angles: Si1–C2–C3 118°, C2–C3–C4 114°, C3–C4–O5 107°, C4–O5–C6 118°, O5–C6–C7 124°, O5–C6–C11 115°, C7–C6–C11 121°, C6–C7–C8 119°, C7–C8–C9 120°, C8–C9–C10 119°, C9–C10–C11 121°, C6–C11–C10 119°

Positions:
Si1 1.20 2.31 -1.25
C2 2.19 0.86 -1.93
C3 1.44 -0.44 -2.23
C4 0.78 -1.05 -1.02
O5 -0.23 -0.15 -0.60
C6 -0.87 -0.42 0.58
C7 -0.69 -1.58 1.31
C8 -1.41 -1.76 2.50
C9 -2.28 -0.78 2.95
C10 -2.45 0.38 2.20
C11 -1.75 0.57 1.02
H12 0.94 2.21 0.20
H13 -0.07 2.47 -1.98
H14 2.02 3.52 -1.46
H15 2.66 1.22 -2.85
H16 3.01 0.65 -1.23
H17 0.67 -0.26 -2.98
H18 2.12 -1.18 -2.65
H19 1.51 -1.19 -0.21
H20 0.34 -2.02 -1.26
H21 -0.02 -2.36 0.98
H22 -1.27 -2.67 3.07
H23 -2.83 -0.93 3.87
H24 -3.13 1.15 2.54
H25 -1.87 1.46 0.43